Conformers, calculated (isolated molecules, atoms numbered as in the SMILES, hydrogens last, ±0.1 kcal/mol)

CC(C)c1cc(Cc2ccccc2)on1:

conformer	shape	energy above the lowest (kcal/mol)
1	C1-C2-C4-C5 54°; C5-C6-C7-C8 -6°; C6-C7-C8-C9 -85°	0.00
2	C1-C2-C4-C5 -59°; C5-C6-C7-C8 -1°; C6-C7-C8-C9 -87°	0.34
3	C1-C2-C4-C5 67°; C5-C6-C7-C8 -96°; C6-C7-C8-C9 -65°	0.74
4	C1-C2-C4-C5 67°; C5-C6-C7-C8 110°; C6-C7-C8-C9 -79°	0.93
5	C1-C2-C4-C5 61°; C5-C6-C7-C8 -102°; C6-C7-C8-C9 -73°	1.14

CC(C)c1cc(F)on1:

conformer	shape	energy above the lowest (kcal/mol)
1	C1-C2-C4-C5 -61°	0.00
2	C1-C2-C4-C5 -119°	1.25

CC(C)c1cc(O)no1:

conformer	shape	energy above the lowest (kcal/mol)
1	C1-C2-C4-C5 -117°; C5-C6-O7-H18 -180°	0.00
2	C1-C2-C4-C5 118°; C5-C6-O7-H18 0°	3.78
3	C1-C2-C4-C5 -62°; C5-C6-O7-H18 1°	4.39

CC(C)c1cc([Si](C)(C)C)no1:

conformer	shape	energy above the lowest (kcal/mol)
1	C1-C2-C4-C5 118°; C5-C6-Si7-C8 -60°	0.00
2	C1-C2-C4-C5 -62°; C5-C6-Si7-C8 -60°	0.77

CCc1cc(-c2ccc(C(F)(F)F)cc2)no1:

conformer	shape	energy above the lowest (kcal/mol)
1	C1-C2-C3-C4 -3°; C4-C5-C6-C7 -1°; C8-C9-C10-F11 -119°	0.00
2	C1-C2-C3-C4 117°; C4-C5-C6-C7 -163°; C8-C9-C10-F11 155°	0.20
3	C1-C2-C3-C4 -105°; C4-C5-C6-C7 7°; C8-C9-C10-F11 -32°	0.25

CCc1cc(-c2ccc(Cl)cc2)on1:

conformer	shape	energy above the lowest (kcal/mol)
1	C1-C2-C3-C4 -64°; C4-C5-C6-C7 -5°	0.00
2	C1-C2-C3-C4 63°; C4-C5-C6-C7 171°	0.02